# Calculated tautomers (gas phase, 298.15 K, ±0.4 kcal/mol)

{"tautomer_a": "O=C(O)C1CCCSC1", "tautomer_b": "OC(O)=C1CCCSC1", "delta_h_a_to_b_kcal_per_mol": 25.5, "delta_g_a_to_b_kcal_per_mol": 24.8, "b_at_equilibrium": "<1"}
{"tautomer_a": "NC=CC=CC(=O)O", "tautomer_b": "N=CC=CC=C(O)O", "delta_h_a_to_b_kcal_per_mol": 23.5, "delta_g_a_to_b_kcal_per_mol": 23.3, "b_at_equilibrium": "<1"}
{"tautomer_a": "NC=CC=CC(=O)O", "tautomer_b": "N=CC=CCC(=O)O", "delta_h_a_to_b_kcal_per_mol": 4.2, "delta_g_a_to_b_kcal_per_mol": 5.6, "b_at_equilibrium": "<1"}
{"tautomer_a": "NC=CC=CC(=O)O", "tautomer_b": "N=CCC=CC(=O)O", "delta_h_a_to_b_kcal_per_mol": 6.6, "delta_g_a_to_b_kcal_per_mol": 6.2, "b_at_equilibrium": "<1"}
{"tautomer_a": "Nc1nccc(O)n1", "tautomer_b": "N=c1nccc(O)[nH]1", "delta_h_a_to_b_kcal_per_mol": 23.3, "delta_g_a_to_b_kcal_per_mol": 23.0, "b_at_equilibrium": "<1"}
{"tautomer_a": "Nc1nccc(O)n1", "tautomer_b": "Nc1nc(=O)cc[nH]1", "delta_h_a_to_b_kcal_per_mol": 10.7, "delta_g_a_to_b_kcal_per_mol": 10.3, "b_at_equilibrium": "<1"}
{"tautomer_a": "Nc1nccc(O)n1", "tautomer_b": "NC1=NC(=O)CC=N1", "delta_h_a_to_b_kcal_per_mol": 18.0, "delta_g_a_to_b_kcal_per_mol": 17.0, "b_at_equilibrium": "<1"}
{"tautomer_a": "Nc1nccc(O)n1", "tautomer_b": "N=c1nc(O)cc[nH]1", "delta_h_a_to_b_kcal_per_mol": 14.8, "delta_g_a_to_b_kcal_per_mol": 14.8, "b_at_equilibrium": "<1"}
{"tautomer_a": "CC(=O)OC(CN)CO", "tautomer_b": "C=C(O)OC(CN)CO", "delta_h_a_to_b_kcal_per_mol": 24.7, "delta_g_a_to_b_kcal_per_mol": 26.5, "b_at_equilibrium": "<1"}
{"tautomer_a": "C=CC(N=C=O)C(C)=O", "tautomer_b": "CC=C(N=C=O)C(C)=O", "delta_h_a_to_b_kcal_per_mol": -10.9, "delta_g_a_to_b_kcal_per_mol": -10.4, "b_at_equilibrium": ">99"}
{"tautomer_a": "C=CC(N=C=O)C(C)=O", "tautomer_b": "C=CC(N=C=O)C(=C)O", "delta_h_a_to_b_kcal_per_mol": 12.6, "delta_g_a_to_b_kcal_per_mol": 13.2, "b_at_equilibrium": "<1"}
{"tautomer_a": "C=CC(N=C=O)C(C)=O", "tautomer_b": "C=CC(N=C=O)=C(C)O", "delta_h_a_to_b_kcal_per_mol": 0.8, "delta_g_a_to_b_kcal_per_mol": 1.4, "b_at_equilibrium": 8}
{"tautomer_a": "C=CC(N=C=O)C(C)=O", "tautomer_b": "C=C(O)C(=CC)N=C=O", "delta_h_a_to_b_kcal_per_mol": 3.8, "delta_g_a_to_b_kcal_per_mol": 4.2, "b_at_equilibrium": "<1"}
{"tautomer_a": "COCC(C)C(C)=O", "tautomer_b": "C=C(O)C(C)COC", "delta_h_a_to_b_kcal_per_mol": 10.8, "delta_g_a_to_b_kcal_per_mol": 11.7, "b_at_equilibrium": "<1"}
{"tautomer_a": "COCC(C)C(C)=O", "tautomer_b": "COCC(C)=C(C)O", "delta_h_a_to_b_kcal_per_mol": 9.3, "delta_g_a_to_b_kcal_per_mol": 9.6, "b_at_equilibrium": "<1"}
{"tautomer_a": "O=C(CC1CO1)OO", "tautomer_b": "OOC(O)=CC1CO1", "delta_h_a_to_b_kcal_per_mol": 22.0, "delta_g_a_to_b_kcal_per_mol": 22.1, "b_at_equilibrium": "<1"}
{"tautomer_a": "CC(=O)NCC(=O)O", "tautomer_b": "C=C(O)NCC(=O)O", "delta_h_a_to_b_kcal_per_mol": 26.3, "delta_g_a_to_b_kcal_per_mol": 27.4, "b_at_equilibrium": "<1"}
{"tautomer_a": "CC(=O)NCC(=O)O", "tautomer_b": "C=C(O)NC=C(O)O", "delta_h_a_to_b_kcal_per_mol": 47.4, "delta_g_a_to_b_kcal_per_mol": 49.0, "b_at_equilibrium": "<1"}
{"tautomer_a": "CC(=O)NCC(=O)O", "tautomer_b": "CC(=O)NC=C(O)O", "delta_h_a_to_b_kcal_per_mol": 19.5, "delta_g_a_to_b_kcal_per_mol": 20.9, "b_at_equilibrium": "<1"}
{"tautomer_a": "CC(=O)NCC(=O)O", "tautomer_b": "CC(O)=NC=C(O)O", "delta_h_a_to_b_kcal_per_mol": 31.1, "delta_g_a_to_b_kcal_per_mol": 31.6, "b_at_equilibrium": "<1"}